Deprotonation enthalpies, calculated (gas phase, 298.15 K, machine-learned potential, ±2 kJ/mol):

CC(=O)NC(=O)NCO

ion formed            atom  deprotonation enthalpy (kJ/mol)
CC(=O)[N-]C(=O)NCO    N     1430
CC(=O)NC(=O)[N-]CO    N     1447
CC(=O)NC(=O)NC[O-]    O     1472
[CH2-]C(=O)NC(=O)NCO  C     1483

CC(=O)NC(=O)N[N+](=O)[O-]

ion formed                      atom  deprotonation enthalpy (kJ/mol)
CC(=O)NC(=O)[N-][N+](=O)[O-]    N     1337
CC(=O)[N-]C(=O)N[N+](=O)[O-]    N     1377
[CH2-]C(=O)NC(=O)N[N+](=O)[O-]  C     1431

CC(=O)NNC(=O)NC(F)(F)F

ion formed                   atom  deprotonation enthalpy (kJ/mol)
CC(=O)[N-]NC(=O)NC(F)(F)F    N     1362
CC(=O)NNC(=O)[N-]C(F)(F)F    N     1362
CC(=O)N[N-]C(=O)NC(F)(F)F    N     1374
[CH2-]C(=O)NNC(=O)NC(F)(F)F  C     1467

CC(=O)NNC(=O)NN

ion formed            atom  deprotonation enthalpy (kJ/mol)
CC(=O)[N-]NC(=O)NN    N     1403
CC(=O)N[N-]C(=O)NN    N     1417
CC(=O)NNC(=O)[N-]N    N     1454
[CH2-]C(=O)NNC(=O)NN  C     1502

CC(=O)NNC(=O)NS

ion formed            atom  deprotonation enthalpy (kJ/mol)
CC(=O)NNC(=O)N[S-]    S     1373
CC(=O)N[N-]C(=O)NS    N     1407
CC(=O)[N-]NC(=O)NS    N     1408
CC(=O)NNC(=O)[N-]S    N     1414
[CH2-]C(=O)NNC(=O)NS  C     1495

CC(=O)NNC(=O)NS(C)(=O)=O

ion formed                     atom  deprotonation enthalpy (kJ/mol)
CC(=O)NNC(=O)[N-]S(C)(=O)=O    N     1360
CC(=O)[N-]NC(=O)NS(C)(=O)=O    N     1376
CC(=O)N[N-]C(=O)NS(C)(=O)=O    N     1382
[CH2-]S(=O)(=O)NC(=O)NNC(C)=O  C     1463
[CH2-]C(=O)NNC(=O)NS(C)(=O)=O  C     1483

CC(=O)NNC(=O)N[Si](C)(C)C

ion formed                      atom  deprotonation enthalpy (kJ/mol)
CC(=O)[N-]NC(=O)N[Si](C)(C)C    N     1397
CC(=O)N[N-]C(=O)N[Si](C)(C)C    N     1415
CC(=O)NNC(=O)[N-][Si](C)(C)C    N     1443
[CH2-]C(=O)NNC(=O)N[Si](C)(C)C  C     1498

CC(=O)NNC(N)=O

ion formed           atom  deprotonation enthalpy (kJ/mol)
CC(=O)[N-]NC(N)=O    N     1404
CC(=O)N[N-]C(N)=O    N     1424
CC(=O)NNC([NH-])=O   N     1457
[CH2-]C(=O)NNC(N)=O  C     1502